Vibrations, computed (isolated molecules, harmonic)

COc1ccc(C[C@@](O)(C#N)[C@H]2CO2)cc1, C12H13NO3

Vibrational wavenumbers, cm⁻¹: 27, 49, 56, 95, 100, 144, 154, 165, 237, 249, 268, 279, 306, 347, 362, 424, 440, 458, 470, 504, 527, 554, 587, 646, 658, 714, 740, 781, 829, 837, 843, 863, 895, 927, 956, 977, 1004, 1032, 1051, 1081, 1086, 1116, 1134, 1164, 1175, 1183, 1185, 1200, 1214, 1236, 1257, 1280, 1294, 1338, 1352, 1354, 1382, 1445, 1457, 1480, 1490, 1507, 1518, 1527, 1558, 1629, 1666, 2283, 3025, 3061, 3094, 3116, 3128, 3161, 3170, 3170, 3185, 3207, 3224, 3229, 3748
Zero-point energy: 145.3 kcal/mol
Entropy at 298.15 K (vibrations below 60 cm^-1 counted as 60): 513.0 J/(mol K)
Rotational constants (GHz): 1.074, 0.288, 0.262

COc1ccc(C[C@@](O)(C#N)CF)cc1, C11H12FNO2

Vibrational wavenumbers, cm⁻¹: 36, 48, 71, 91, 101, 135, 171, 186, 221, 238, 265, 327, 343, 367, 375, 420, 429, 446, 464, 530, 548, 602, 645, 652, 704, 746, 783, 831, 843, 862, 902, 959, 963, 980, 1031, 1069, 1080, 1103, 1121, 1138, 1180, 1183, 1201, 1213, 1237, 1246, 1292, 1301, 1327, 1339, 1358, 1398, 1421, 1457, 1481, 1482, 1508, 1518, 1518, 1557, 1627, 1664, 2286, 3025, 3057, 3078, 3095, 3118, 3145, 3162, 3172, 3186, 3207, 3223, 3770
Zero-point energy: 134.2 kcal/mol
Entropy at 298.15 K (vibrations below 60 cm^-1 counted as 60): 503.1 J/(mol K)
Rotational constants (GHz): 1.471, 0.289, 0.269

COc1ccc(C[C@@](O)(C#N)CN)cc1, C11H14N2O2

Vibrational wavenumbers, cm⁻¹: 30, 48, 66, 98, 113, 152, 169, 179, 242, 256, 270, 280, 308, 348, 359, 402, 425, 464, 476, 526, 553, 588, 622, 646, 663, 701, 738, 781, 829, 841, 858, 863, 894, 954, 962, 976, 1032, 1037, 1079, 1082, 1106, 1130, 1149, 1183, 1193, 1201, 1214, 1240, 1286, 1297, 1324, 1338, 1354, 1359, 1401, 1434, 1456, 1480, 1492, 1500, 1507, 1518, 1558, 1629, 1661, 1666, 2276, 3023, 3043, 3059, 3092, 3103, 3112, 3159, 3170, 3186, 3207, 3222, 3515, 3610, 3679
Zero-point energy: 150.2 kcal/mol
Entropy at 298.15 K (vibrations below 60 cm^-1 counted as 60): 505.4 J/(mol K)
Rotational constants (GHz): 1.276, 0.302, 0.287

COc1ccc(C[C@@](O)([SiH3])C#N)cc1, C10H13NO2Si

Vibrational wavenumbers, cm⁻¹: 37, 47, 69, 100, 123, 140, 151, 182, 184, 236, 263, 286, 318, 364, 376, 414, 429, 449, 478, 528, 543, 576, 625, 645, 651, 701, 740, 772, 831, 841, 851, 902, 921, 955, 956, 957, 968, 980, 1031, 1054, 1081, 1100, 1133, 1183, 1200, 1213, 1236, 1248, 1295, 1319, 1338, 1358, 1373, 1456, 1479, 1481, 1508, 1517, 1556, 1627, 1663, 2264, 2267, 2277, 2294, 3024, 3046, 3094, 3100, 3161, 3174, 3185, 3208, 3223, 3743
Zero-point energy: 130.2 kcal/mol
Entropy at 298.15 K (vibrations below 60 cm^-1 counted as 60): 507.3 J/(mol K)
Rotational constants (GHz): 1.541, 0.292, 0.268

CP(C)[C@@](C)(O)C#N, C5H10NOP

Vibrational wavenumbers, cm⁻¹: 66, 135, 173, 183, 200, 210, 238, 243, 261, 296, 318, 345, 408, 490, 588, 630, 696, 733, 831, 844, 887, 916, 954, 977, 1099, 1140, 1184, 1321, 1333, 1342, 1410, 1466, 1472, 1479, 1484, 1496, 1497, 2267, 3031, 3034, 3039, 3119, 3120, 3122, 3130, 3142, 3144, 3801
Zero-point energy: 90.5 kcal/mol
Entropy at 298.15 K (vibrations below 60 cm^-1 counted as 60): 413.3 J/(mol K)
Rotational constants (GHz): 1.980, 1.500, 1.400

CP(C)[C@@](O)(C#N)CC1CCC1, C9H16NOP

Vibrational wavenumbers, cm⁻¹: 32, 57, 88, 98, 137, 165, 172, 186, 204, 210, 230, 245, 278, 286, 324, 363, 400, 428, 495, 596, 623, 689, 716, 732, 766, 793, 836, 862, 882, 899, 914, 924, 941, 963, 977, 987, 1020, 1083, 1127, 1144, 1177, 1206, 1238, 1260, 1263, 1279, 1284, 1307, 1317, 1321, 1335, 1349, 1406, 1466, 1469, 1472, 1479, 1482, 1484, 1492, 1518, 2264, 3020, 3031, 3033, 3034, 3054, 3063, 3069, 3084, 3116, 3120, 3121, 3126, 3131, 3137, 3144, 3809
Zero-point energy: 148.4 kcal/mol
Entropy at 298.15 K (vibrations below 60 cm^-1 counted as 60): 497.8 J/(mol K)
Rotational constants (GHz): 1.540, 0.467, 0.448